Conformers (computed, isolated molecules, atoms numbered as in the SMILES, hydrogens last, ±0.4 kJ/mol):

O=CC[C@@H](Cc1ccc(F)cc1)C(F)(F)F:

conformer,shape,relative energy (kJ/mol)
1,O1-C2-C3-C4 19°; C2-C3-C4-C5 90°; C3-C4-C5-C6 -56°; C4-C5-C6-C7 99°; C3-C4-C13-F14 -61°,0.00
2,O1-C2-C3-C4 5°; C2-C3-C4-C5 75°; C3-C4-C5-C6 -155°; C4-C5-C6-C7 69°; C3-C4-C13-F14 -179°,0.36
3,O1-C2-C3-C4 4°; C2-C3-C4-C5 68°; C3-C4-C5-C6 47°; C4-C5-C6-C7 87°; C3-C4-C13-F14 64°,0.70
4,O1-C2-C3-C4 -14°; C2-C3-C4-C5 149°; C3-C4-C5-C6 -63°; C4-C5-C6-C7 -66°; C3-C4-C13-F14 52°,1.62
5,O1-C2-C3-C4 -144°; C2-C3-C4-C5 80°; C3-C4-C5-C6 -61°; C4-C5-C6-C7 -71°; C3-C4-C13-F14 58°,3.77

O=CC[C@@H](Cc1ccc(F)cc1)c1ccccc1:

conformer,shape,relative energy (kJ/mol)
1,O1-C2-C3-C4 4°; C2-C3-C4-C5 73°; C3-C4-C5-C6 -170°; C4-C5-C6-C7 -92°; C3-C4-C13-C14 -52°,0.00
2,O1-C2-C3-C4 3°; C2-C3-C4-C5 70°; C3-C4-C5-C6 60°; C4-C5-C6-C7 83°; C3-C4-C13-C14 -30°,1.96
3,O1-C2-C3-C4 -12°; C2-C3-C4-C5 165°; C3-C4-C5-C6 -176°; C4-C5-C6-C7 -96°; C3-C4-C13-C14 122°,3.90
4,O1-C2-C3-C4 137°; C2-C3-C4-C5 179°; C3-C4-C5-C6 -174°; C4-C5-C6-C7 88°; C3-C4-C13-C14 134°,5.03
5,O1-C2-C3-C4 -118°; C2-C3-C4-C5 70°; C3-C4-C5-C6 -171°; C4-C5-C6-C7 90°; C3-C4-C13-C14 -52°,5.27

O=CC[C@@H](Cc1ccc([N+](=O)[O-])cc1)C(F)(F)F:

conformer,shape,relative energy (kJ/mol)
1,O1-C2-C3-C4 4°; C2-C3-C4-C5 74°; C3-C4-C5-C6 -154°; C4-C5-C6-C7 68°; C8-C9-N10-O11 1°,0.00
2,O1-C2-C3-C4 16°; C2-C3-C4-C5 90°; C3-C4-C5-C6 -57°; C4-C5-C6-C7 -77°; C8-C9-N10-O11 -179°,1.32
3,O1-C2-C3-C4 3°; C2-C3-C4-C5 68°; C3-C4-C5-C6 50°; C4-C5-C6-C7 89°; C8-C9-N10-O11 0°,1.84
4,O1-C2-C3-C4 86°; C2-C3-C4-C5 -63°; C3-C4-C5-C6 -67°; C4-C5-C6-C7 -77°; C8-C9-N10-O11 -178°,4.93

O=CC[C@@H](Cc1ccc([N+](=O)[O-])cc1)C1CCC1:

conformer,shape,relative energy (kJ/mol)
1,O1-C2-C3-C4 -110°; C2-C3-C4-C5 65°; C3-C4-C5-C6 63°; C4-C5-C6-C7 90°; C8-C9-N10-O11 -2°,0.00
2,O1-C2-C3-C4 3°; C2-C3-C4-C5 -59°; C3-C4-C5-C6 -52°; C4-C5-C6-C7 107°; C8-C9-N10-O11 -179°,0.38
3,O1-C2-C3-C4 127°; C2-C3-C4-C5 169°; C3-C4-C5-C6 -65°; C4-C5-C6-C7 -73°; C8-C9-N10-O11 -179°,3.86
4,O1-C2-C3-C4 2°; C2-C3-C4-C5 -66°; C3-C4-C5-C6 -176°; C4-C5-C6-C7 70°; C8-C9-N10-O11 0°,5.01
5,O1-C2-C3-C4 4°; C2-C3-C4-C5 66°; C3-C4-C5-C6 56°; C4-C5-C6-C7 82°; C8-C9-N10-O11 -1°,5.36

O=CC[C@@H](Cc1ccc([N+](=O)[O-])cc1)[C@@H]1CO1:

conformer,shape,relative energy (kJ/mol)
1,O1-C2-C3-C4 4°; C2-C3-C4-C5 72°; C3-C4-C5-C6 -169°; C4-C5-C6-C7 -104°; C8-C9-N10-O11 -1°,0.00
2,O1-C2-C3-C4 0°; C2-C3-C4-C5 -59°; C3-C4-C5-C6 -53°; C4-C5-C6-C7 105°; C8-C9-N10-O11 -1°,2.95
3,O1-C2-C3-C4 1°; C2-C3-C4-C5 65°; C3-C4-C5-C6 54°; C4-C5-C6-C7 85°; C8-C9-N10-O11 -1°,4.90
4,O1-C2-C3-C4 7°; C2-C3-C4-C5 70°; C3-C4-C5-C6 -169°; C4-C5-C6-C7 76°; C8-C9-N10-O11 -180°,5.14
5,O1-C2-C3-C4 -109°; C2-C3-C4-C5 70°; C3-C4-C5-C6 -173°; C4-C5-C6-C7 77°; C8-C9-N10-O11 0°,6.95

O=CC[C@@H](Cc1ccc([N+](=O)[O-])cc1)[C@H]1CO1:

conformer,shape,relative energy (kJ/mol)
1,O1-C2-C3-C4 4°; C2-C3-C4-C5 67°; C3-C4-C5-C6 60°; C4-C5-C6-C7 -96°; C8-C9-N10-O11 180°,0.00
2,O1-C2-C3-C4 -9°; C2-C3-C4-C5 165°; C3-C4-C5-C6 -64°; C4-C5-C6-C7 110°; C8-C9-N10-O11 1°,0.51
3,O1-C2-C3-C4 -109°; C2-C3-C4-C5 65°; C3-C4-C5-C6 65°; C4-C5-C6-C7 87°; C8-C9-N10-O11 0°,1.36
4,O1-C2-C3-C4 -1°; C2-C3-C4-C5 69°; C3-C4-C5-C6 54°; C4-C5-C6-C7 84°; C8-C9-N10-O11 0°,2.06
5,O1-C2-C3-C4 116°; C2-C3-C4-C5 172°; C3-C4-C5-C6 -67°; C4-C5-C6-C7 106°; C8-C9-N10-O11 -179°,4.45